# Calculated reaction energies (gas phase, 298.15 K, machine-learned potential, ±0.5 kcal/mol)

reaction: heat of reaction (kcal/mol); Gibbs energy of reaction (kcal/mol)
C#CCCCBr + chlorine (ClCl) ⇌ C#CCCC(Cl)Br + hydrogen chloride (Cl): -26.5; -26.0
C#CCCCBr + hydrogen chloride (Cl) ⇌ C#CCCCCl + hydrogen bromide (Br): 2.2; 2.1
C#CCCCBr + hydrogen ([H][H]) ⇌ C=CCCCBr: -40.0; -31.2
C#CCCCBr ⇌ allylacetylene (C#CCC=C) + hydrogen bromide (Br): 18.0; 7.3
C#CCCCBr + methane (C) ⇌ acetylene (C#C) + CCCCBr: 7.6; 7.3
C#CCCCBr + ammonia (N) ⇌ C#CCCCN + hydrogen bromide (Br): 5.9; 6.2
C#CCCCBr + chlorine (ClCl) ⇌ C#CCC(Cl)CBr + hydrogen chloride (Cl): -29.2; -28.5
C#CCCCBr + methane (C) ⇌ C#CCCC + bromomethane (CBr): 4.7; 3.3